Tautomers (computed, gas phase, 298.15 K, ±0.014 to 0.03 eV)

tautomer A,tautomer B,ΔH (A to B) (eV),ΔG (A to B) (eV)
CS(=O)CNC=O,CS(=O)CN=CO,0.375,0.412
CSCN=CC(=N)O,CSCN=CC(N)=O,-0.493,-0.510
C=c1ccc(=CNCc2ccncc2)cc1,Cc1ccc(C=NCc2ccncc2)cc1,-1.002,-1.041
FC(F)(F)OCNC=S,FC(F)(F)OCN=CS,0.248,0.252
N#CCC=NCC=C(O)O,N#CCC=NCCC(=O)O,-1.002,-1.002
N#CCCN=C=[N+]([O-])O,N#CCCN=C[N+](=O)[O-],-1.580,-1.553
N#Cc1ccc(C=NC=CO)cc1,N#Cc1ccc(C=NCC=O)cc1,0.060,0.025
N#Cc1ccc(CN=C=[N+]([O-])O)cc1,N#Cc1ccc(CN=C[N+](=O)[O-])cc1,-1.544,-1.515